**Heats of reaction (calculated, isolated molecules, 298.15 K, ±2 kJ/mol)**

reaction: type; ΔH (kJ/mol)
Oc1nc(Br)n[nH]1 + Cl (hydrogen chloride) = Oc1nc(Cl)n[nH]1 + Br (hydrogen bromide): exchange of bromine for chlorine; 1.9
C#Cc1cccc(C(=O)NCc2ccccc2)c1 + O (water) = C#Cc1cccc(C(=O)O)c1 + NCc1ccccc1 (aminomethylbenzene): hydrolysis of the C(=O)-N bond; 25.6
C=C(C1CO1)[Si](C)(C)C + Br (hydrogen bromide) = C[Si](C)(C)C(CBr)C1CO1: addition of hydrogen bromide to the C=C bond; -65.7
O=Cc1ccns1 + CO (methanol) = COC(O)c1ccns1: addition of methanol to the carbonyl group; -43.7